# Computed enthalpies of isomers (isolated molecules, 298.15 K)

## C13H22OSi (±0.7 kcal/mol)

isomer	enthalpy above the lowest of these (kcal/mol)
Cc1ccc(C[C@@H](CO)[Si](C)(C)C)cc1	0.0
C[Si](C)(C)c1cccc(CCCCO)c1	1.0
C[Si](C)(C)[C@@H](CO)CCc1ccccc1	3.5

## C11H13N (±0.2 kcal/mol)

isomer	enthalpy above the lowest of these (kcal/mol)
c1ccc2c(c1)N[C@@H]1CCC[C@H]21	0.0
c1ccc2c(c1)N[C@@H]1CCC[C@@H]21	16.0

## C11H16N2 (±0.2 kcal/mol)

isomer	enthalpy above the lowest of these (kcal/mol)
NC[C@@H]1CC[C@H]1c1ccc(N)cc1	0.0
NC[C@@H]1CC[C@@H]1c1ccc(N)cc1	1.2

## C13H13NO2 (±0.3 kcal/mol)

isomer	enthalpy above the lowest of these (kcal/mol)
C=CO[C@@H](/C=C\Oc1ccccc1)CC#N	0.0
C=CO[C@@H](/C=C/Oc1ccccc1)CC#N	1.3

## C10H15NO2Si (±0.6 kcal/mol)

isomer	enthalpy above the lowest of these (kcal/mol)
C[Si](C)(C)c1cccc(NC(=O)O)c1	0.0
CC(=O)Oc1ncccc1[Si](C)(C)C	15.5
CC(=O)C[SiH2]OCc1ccc(N)cc1	21.7
COC(=O)c1ccncc1[Si](C)(C)C	22.9
COC(=O)c1cccnc1[Si](C)(C)C	24.4
COc1ccc(CC(=N)OC[SiH3])cc1	73.8

## C12H13ClO2 (±0.2 kcal/mol)

isomer	enthalpy above the lowest of these (kcal/mol)
C=C(CO/C=C\OC)c1ccc(Cl)cc1	0.0
C=C(CO/C=C/OC)c1ccc(Cl)cc1	0.2

## C7H9ClN4O3 (±0.2 kcal/mol)

isomer	enthalpy above the lowest of these (kcal/mol)
N#C[C@@H]1C[C@@](/C=N/O)([N+](=O)[O-])C[C@@H](Cl)N1	0.0
N#C[C@@H]1C[C@@](/C=N\O)([N+](=O)[O-])C[C@@H](Cl)N1	1.9
N#C[C@@H]1C[C@@](/C=N/O)([N+](=O)[O-])C[C@H](Cl)N1	3.4
N#C[C@@H]1C[C@@](/C=N\O)([N+](=O)[O-])C[C@H](Cl)N1	5.1

## C4H6O2S (±0.3 kcal/mol)

isomer	enthalpy above the lowest of these (kcal/mol)
O=C1C[C@@H](S)CO1	0.0
O=C1OCC[C@@H]1S	0.3
O=C(O)C[C@@H]1CS1	3.0
CC(=O)O[C@@H]1CS1	12.6
COC(=O)[C@@H]1CS1	14.9
CS[C@@H]1COC1=O	17.0
O=S1(=O)C=CCC1	24.9
CSC(=O)[C@@H]1CO1	31.5
CS[C@@H]1O[C@H]1C=O	43.1
C#CCS(C)(=O)=O	52.6
CC#CS(C)(=O)=O	56.1
C[S@@](=O)CC#CO	72.4